A relaxed molecule, calculated positions (Å). Atoms in no particular order

28
C9H18Si
C 2.00 -0.82 -1.85
C 0.88 0.09 -1.36
H 1.37 -0.24 0.69
H -2.96 1.83 0.17
H 0.59 -3.72 -0.55
C 0.77 -2.66 -0.69
H 2.30 -3.01 -2.07
H -2.01 1.46 -1.26
Si -0.73 0.98 0.82
H -0.57 3.38 1.39
C 0.47 -0.27 0.07
H -0.35 0.29 3.17
C -2.26 1.12 -0.26
H 1.00 2.60 1.53
H 2.15 -0.70 -2.93
H 0.37 3.03 -0.06
C -1.23 0.41 2.53
H -1.75 -0.55 2.50
H -1.10 -1.73 -0.28
H -2.78 0.16 -0.35
H 1.19 1.13 -1.44
H 2.94 -0.53 -1.38
C -0.08 -1.70 0.10
C 1.71 -2.26 -1.55
H -1.89 1.14 3.00
H -0.14 -2.05 1.14
H 0.01 -0.03 -2.02
C 0.10 2.65 0.93

Bonds of each atom but hydrogen, with their lengths:
C1: C2 1.52, H15 1.10, H22 1.09, C24 1.50
C2: C1 1.52, C11 1.53, H21 1.09, H27 1.10
C6: H5 1.08, C23 1.51, C24 1.34
Si9: C11 1.89, C13 1.88, C17 1.87, C28 1.87
C11: C2 1.53, H3 1.09, Si9 1.89, C23 1.53
C13: H4 1.09, H8 1.09, Si9 1.88, H20 1.10
C17: Si9 1.87, H12 1.09, H18 1.09, H25 1.09
C23: C6 1.51, C11 1.53, H19 1.09, H26 1.10
C24: C1 1.50, C6 1.34, H7 1.09
C28: Si9 1.87, H10 1.09, H14 1.08, H16 1.09

Double bond: C6=C24

SMILES: C[Si](C)(C)[C@H]1CC=CCC1

Atoms in the order of the SMILES: C17, Si9, C13, C28, C11, C23, C6, C24, C1, C2